## Electron affinities of radicals (computed, isolated molecules, 298.15 K, from a machine-learned potential, ±2 kJ/mol)

{"radical": "NC(=O)[C]1CN(Cl)CCO1", "anion": "NC(=O)[C-]1CN(Cl)CCO1", "electron_affinity_kj_per_mol": 160.4}
{"radical": "[NH]C(=O)C1CN(Cl)CCO1", "anion": "[NH-]C(=O)C1CN(Cl)CCO1", "electron_affinity_kj_per_mol": 304.9}